Calculated reaction energies (isolated molecules, 298.15 K, ±0.6 kcal/mol)

reaction	type	ΔH (kcal/mol)
CCCNC(=O)C(N)N + chlorine, ClCl -> CCCNC(=O)C(N)(N)Cl + hydrogen chloride, Cl	chlorination of a saturated carbon	-33.6